Relaxed molecules, calculated positions (bohr). Atoms in the order of the SMILES, hydrogens last

atom x y z
C1 -5.175 -0.055 -5.013
C2 -3.194 -1.685 -3.672
C3 -4.214 -2.516 -1.110
C4 -2.646 -4.019 -5.293
C5 -0.794 -0.181 -3.450
C6 0.450 0.427 -1.325
C7 2.780 1.866 -1.362
C8 4.180 2.553 0.659
C9 3.615 1.997 3.279
C10 5.096 2.702 5.228
B11 4.533 2.129 8.055
O12 2.379 0.981 8.916
O13 6.297 2.812 9.799
H14 -5.634 1.614 -3.897
H15 -6.904 -1.136 -5.313
H16 -4.488 0.571 -6.854
H17 -2.864 -3.718 -0.121
H18 -4.648 -0.897 0.088
H19 -5.952 -3.595 -1.369
H20 -1.916 -3.475 -7.143
H21 -4.369 -5.113 -5.583
H22 -1.251 -5.231 -4.384
H23 -0.002 0.453 -5.241
H24 -0.292 -0.182 0.481
H25 3.445 2.429 -3.216
H26 5.896 3.619 0.329
H27 1.888 0.949 3.648
H28 6.811 3.733 4.776
H29 1.201 0.583 7.605
H30 5.771 2.387 11.481

Bonds of each atom but hydrogen, with their lengths:
C1: C2 2.895, H14 2.060, H15 2.061, H16 2.062
C2: C1 2.895, C3 2.880, C4 2.894, C5 2.841
C3: C2 2.880, H17 2.060, H18 2.060, H19 2.062
C4: C2 2.894, H20 2.062, H21 2.061, H22 2.059
C5: C2 2.841, C6 2.536, H23 2.058
C6: C5 2.536, C7 2.739, H24 2.045
C7: C6 2.739, C8 2.553, H25 2.049
C8: C7 2.553, C9 2.737, H26 2.047
C9: C8 2.737, C10 2.547, H27 2.054
C10: C9 2.547, B11 2.939, H28 2.051
B11: C10 2.939, O12 2.588, O13 2.573
O12: B11 2.588, H29 1.807
O13: B11 2.573, H30 1.813

Double bonds: C5=C6, C7=C8, C9=C10

C5=C6 E: C2 and C7 on opposite sides
C7=C8 Z: C6 and C9 on the same side
C9=C10 E: C8 and B11 on opposite sides

SMILES: CC(C)(C)/C=C/C=C\C=C\B(O)O


atom x y z
C1 -1.825 2.898 -5.281
S2 -3.828 0.460 -4.039
O3 -4.415 1.192 -1.403
C4 -1.360 -1.937 -3.788
O5 0.485 -1.094 -2.056
C6 0.068 -1.777 0.353
O7 -1.340 -3.391 1.079
O8 1.603 -0.390 1.791
C9 1.354 -0.916 4.409
C10 3.338 0.634 5.744
F11 3.161 0.222 8.230
F12 5.665 0.002 5.020
F13 3.047 3.099 5.341
H14 -0.251 3.183 -3.991
H15 -2.982 4.592 -5.387
H16 -1.179 2.368 -7.162
H17 -0.460 -2.192 -5.616
H18 -2.255 -3.666 -3.130
H19 -0.508 -0.370 5.088
H20 1.679 -2.907 4.800

Bonds of each atom but hydrogen, with their lengths:
C1: S2 3.391, H14 2.055, H15 2.054, H16 2.058
S2: C1 3.391, O3 2.798, C4 3.450
O3: S2 2.798
C4: S2 3.450, O5 2.667, H17 2.053, H18 2.055
O5: C4 2.667, C6 2.538
C6: O5 2.538, O7 2.262, O8 2.519
O7: C6 2.262
O8: C6 2.519, C9 2.682
C9: O8 2.682, C10 2.850, H19 2.056, H20 2.055
C10: C9 2.850, F11 2.526, F12 2.518, F13 2.515
F11: C10 2.526
F12: C10 2.518
F13: C10 2.515

Double bonds: S2=O3, C6=O7

SMILES: C[S@](=O)COC(=O)OCC(F)(F)F